## Enthalpies of isomers, calculated (gas phase, 298.15 K)

### C13H19ClN2O4S (±1.3 kJ/mol)

| isomer | ΔH relative to the lowest isomer listed (kJ/mol) |
| --- | --- |
| COC(=O)[C@]12CC[C@H](Cl)S[C@@H]1[C@H]1NCC[C@H]1[C@@H]2C[N+](=O)[O-] | 6 |
| COC(=O)[C@]12CC[C@H](Cl)S[C@H]1[C@H]1NCC[C@H]1[C@@H]2C[N+](=O)[O-] | 8 |
| COC(=O)[C@]12CC[C@H](Cl)S[C@H]1[C@H]1NCC[C@@H]1[C@@H]2C[N+](=O)[O-] | 58 |
| COC(=O)[C@]12CC[C@H](Cl)S[C@H]1[C@@H]1NCC[C@@H]1[C@H]2C[N+](=O)[O-] | 0 |

### C6H6O2S (±0.8 kJ/mol)

| isomer | ΔH relative to the lowest isomer listed (kJ/mol) |
| --- | --- |
| C#C[C@H]1COC(=O)[C@@H]1S | 0 |
| C#C[C@H]1COC(=O)[C@H]1S | 1 |

### C13H18N4O3S2 (±1.3 kJ/mol)

| isomer | ΔH relative to the lowest isomer listed (kJ/mol) |
| --- | --- |
| CC(=O)[C@]12NSC[C@@H]1C[C@H](CN)C[C@H]2C(=O)Oc1nncs1 | 13 |
| CC(=O)[C@]12NSC[C@H]1C[C@H](CN)C[C@@H]2C(=O)Oc1nncs1 | 11 |
| CC(=O)[C@]12NSC[C@@H]1C[C@H](CN)C[C@@H]2C(=O)Oc1nncs1 | 9 |
| CC(=O)[C@]12NSC[C@H]1C[C@@H](CN)C[C@@H]2C(=O)Oc1nncs1 | 0 |

### C10H10N2O2S (±3 kJ/mol)

| isomer | ΔH relative to the lowest isomer listed (kJ/mol) |
| --- | --- |
| C[S@](=O)c1cc(-c2ccc(N)cc2)on1 | 181 |
| CS(=O)(=O)c1cc(-c2ccccc2)n[nH]1 | 60 |
| CS(=O)(=O)c1cc(-c2ccccc2)[nH]n1 | 62 |
| C[S@](=O)c1cc(-c2ccc(N)cc2)no1 | 191 |
| CS(=O)(=O)c1c[nH]c(-c2ccccc2)n1 | 0 |

### C10H13NOS (±1 kJ/mol)

| isomer | ΔH relative to the lowest isomer listed (kJ/mol) |
| --- | --- |
| C[S@](=O)[C@H]1C[C@H]1c1ccc(N)cc1 | 10 |
| C[S@](=O)[C@@H]1C[C@@H]1c1ccc(N)cc1 | 7 |
| C[S@](=O)[C@@H]1C[C@H]1c1ccc(N)cc1 | 1 |
| C[S@](=O)[C@H]1C[C@@H]1c1ccc(N)cc1 | 0 |

### C9H15NO3 (±1 kJ/mol)

| isomer | ΔH relative to the lowest isomer listed (kJ/mol) |
| --- | --- |
| CC(C)(C)C(=O)/C=C/[C@H](O)C(N)=O | 14 |
| CC(C)(C)C(=O)/C=C\[C@H](O)C(N)=O | 0 |